# Reaction enthalpies from bond strengths (calculated, isolated molecules, 298.15 K, bond dissociation enthalpies in kJ/mol, ±2 kJ/mol)

CCC1CCC(Cc2ccccc2)C1 + ClCl -> Cl + CCC1CC(Cc2ccccc2)CC1Cl
Broken: H-C in CCC1CCC(Cc2ccccc2)C1 403.3, Cl-Cl in ClCl 242.0
Formed: H-Cl in Cl 431.1, C-Cl in CCC1CC(Cc2ccccc2)CC1Cl 349.3
ΔH = 645.3 - 780.4 = -135.1 kJ/mol

O=C1CCCC1Oc1ccccc1 + ClCl -> Cl + O=C1CC(Cl)CC1Oc1ccccc1
Broken: H-C in O=C1CCCC1Oc1ccccc1 413.1, Cl-Cl in ClCl 242.0
Formed: H-Cl in Cl 431.1, C-Cl in O=C1CC(Cl)CC1Oc1ccccc1 349.6
ΔH = 655.1 - 780.7 = -125.6 kJ/mol

C=CC(F)SC=CC(C)(C)C + N -> NF + C=CCSC=CC(C)(C)C
Broken: F-C in C=CC(F)SC=CC(C)(C)C 396.3, N-H in N 448.6
Formed: F-N in NF 291.8, C-H in C=CCSC=CC(C)(C)C 344.3
ΔH = 844.9 - 636.1 = 208.8 kJ/mol

CC(Cl)CCCl + CCl -> C + CC(Cl)C(Cl)CCl
Broken: H-C in CC(Cl)CCCl 414.4, C-Cl in CCl 349.7
Formed: H-C in C 438.0, C-Cl in CC(Cl)C(Cl)CCl 343.0
ΔH = 764.1 - 781.0 = -16.9 kJ/mol